Computed geometry and vibrations (gas phase, Å, at the energy minimum):

**C=C(C)NC(=O)Nc1ccc(Cl)cc1, C10H11ClN2O**

25
C=C(C)NC(=O)Nc1ccc(Cl)cc1
N 0.0025 0.1517 0.0086
H -3.3601 -1.8939 2.9883
H -2.0945 1.3212 2.0854
C 2.8901 -0.6781 -2.0997
H -3.5919 -0.1599 3.2124
H 1.4960 -1.7569 -0.8911
H -2.7902 -2.5436 0.8094
C 1.8030 -0.7813 -1.2464
H -0.2047 -0.8051 0.2408
C -0.7187 1.1026 0.6726
C -2.2985 -0.6707 1.5897
C 2.5970 1.7124 -2.1498
H -2.0748 -0.9036 3.7063
H -2.0437 -1.3674 -0.4060
C 1.1033 0.3562 -0.8364
O -0.5035 2.2983 0.6338
C 3.2825 0.5753 -2.5484
H 3.4301 -1.5592 -2.4123
H 2.9143 2.6813 -2.5055
N -1.7373 0.6065 1.4743
Cl 4.6410 0.7161 -3.6139
C -2.3615 -1.5760 0.6039
H 0.9761 2.4924 -0.9757
C 1.5060 1.6113 -1.2938
C -2.8625 -0.9295 2.9536

Frequencies (harmonic, cm-1): 27, 33, 62, 90, 103, 140, 190, 197, 269, 306, 336, 363, 398, 417, 431, 488, 506, 512, 564, 586, 613, 643, 713, 736, 754, 764, 823, 853, 872, 881, 916, 952, 985, 987, 1031, 1032, 1074, 1088, 1122, 1133, 1197, 1261, 1274, 1311, 1320, 1342, 1420, 1434, 1452, 1487, 1494, 1506, 1534, 1579, 1642, 1652, 1700, 1770, 3038, 3102, 3151, 3172, 3172, 3209, 3214, 3256, 3265, 3602, 3629
Zero-point energy: 515 kJ/mol
Entropy at 298.15 K (vibrations below 60 cm^-1 counted as 60): 488.3 J/(mol K)
Rotational constants (GHz): 1.973, 0.231, 0.210

**O=C(CC[C@H]1CC[C@@H](CO)CC1)NC1CCCCCC1, C17H31NO2**

51
O=C(CC[C@H]1CC[C@@H](CO)CC1)NC1CCCCCC1
H -3.4503 -2.0938 -1.0489
H -3.4704 -0.3786 -5.1866
C -0.9779 0.3510 -2.8665
C -2.4383 -0.4050 -4.8223
C -2.3935 0.2227 -3.4394
C -0.8726 -2.7904 -0.5678
C -0.4372 -0.9392 -2.2532
H -1.4988 -0.7489 -0.4034
H 0.6955 -3.5802 0.6813
H 3.4538 0.0112 4.2943
C 1.1941 1.8932 1.4886
H 0.5417 -0.7307 -1.8140
C -3.3291 -0.4445 -2.4253
H -0.3016 0.6558 2.4135
C -1.3884 -1.4997 -1.1979
H -4.2977 -0.6401 -2.8918
H 4.3167 2.2225 4.1868
H 3.0433 4.1523 3.3663
H -3.5101 0.2685 -1.6151
C 1.4770 0.3372 3.5313
H -2.0317 -2.1022 -5.6868
C 0.7685 0.6115 2.2023
H 1.3000 -0.7119 3.7661
C -2.7657 -1.7258 -1.8165
H 0.4298 2.1285 0.7454
H 0.9773 0.9098 4.3168
O -1.9649 -1.7494 -4.7985
H -1.6329 -3.1822 0.1103
H -2.6866 -2.4972 -2.5841
H 1.2495 4.0061 1.8247
H -2.7677 1.2384 -3.6078
H -1.0005 1.1163 -2.0838
H 3.5520 3.0918 2.0717
H -1.8229 0.1949 -5.5011
H 1.5472 -0.3585 0.4706
H -0.2989 0.7156 -3.6414
C 0.2221 -1.6327 1.3485
H 0.7262 3.1016 3.2249
N 0.9529 -0.4914 1.2688
C 2.8734 3.1668 2.9274
C 3.2543 2.1105 3.9600
H 3.4340 0.4302 2.6004
H 2.1159 1.7005 0.9281
H 1.2475 -2.3247 -0.4228
H -0.2916 -1.6897 -3.0320
C 2.9701 0.6621 3.5646
H 2.7184 2.3138 4.8921
C 1.4413 3.0977 2.3975
O -0.5765 -1.8303 2.2515
H -0.7213 -3.5356 -1.3532
C 0.4248 -2.6275 0.2264

Frequencies (harmonic, cm-1): 10, 25, 27, 52, 60, 80, 88, 104, 148, 169, 189, 217, 224, 247, 258, 263, 266, 291, 308, 336, 355, 380, 390, 393, 415, 427, 453, 463, 500, 508, 523, 580, 616, 722, 727, 750, 771, 792, 803, 813, 839, 856, 866, 894, 901, 922, 942, 948, 954, 972, 978, 993, 1006, 1017, 1028, 1036, 1048, 1061, 1071, 1087, 1101, 1114, 1123, 1125, 1139, 1148, 1164, 1167, 1196, 1207, 1214, 1224, 1232, 1236, 1239, 1256, 1277, 1281, 1297, 1304, 1310, 1319, 1330, 1336, 1347, 1366, 1372, 1374, 1378, 1380, 1385, 1387, 1393, 1396, 1400, 1402, 1404, 1413, 1416, 1420, 1458, 1480, 1483, 1486, 1488, 1490, 1492, 1493, 1494, 1495, 1506, 1508, 1509, 1523, 1537, 1734, 2979, 2989, 3002, 3003, 3010, 3012, 3015, 3019, 3022, 3027, 3028, 3030, 3031, 3035, 3036, 3050, 3052, 3056, 3059, 3061, 3066, 3068, 3074, 3076, 3082, 3086, 3092, 3097, 3105, 3646, 3853
Zero-point energy: 1230 kJ/mol
Entropy at 298.15 K (vibrations below 60 cm^-1 counted as 60): 620.8 J/(mol K)
Rotational constants (GHz): 0.632, 0.142, 0.126

**CS[C@@H]1CC[C@@H](C#N)C1, C7H11NS**

20
CS[C@@H]1CC[C@@H](C#N)C1
H 1.0267 -0.3798 -1.6515
C -0.1794 -2.9007 -0.9432
H 0.5660 1.0569 2.2586
C 1.0126 -0.2153 0.5358
H -0.6474 -0.1740 1.9322
C -0.6078 2.8913 0.9385
C 0.3352 -0.1805 -0.8330
C -0.7515 1.4916 0.5461
H -0.9847 1.3844 -1.6425
S -1.0593 -1.3316 -0.9781
C 0.0450 0.5233 1.4675
H 0.3208 -3.0601 0.0088
H 0.6009 1.9299 -1.0944
H 0.5419 -2.9524 -1.7564
N -0.4636 3.9980 1.2429
H -0.9244 -3.6805 -1.0812
H 1.2431 -1.2204 0.8830
H 1.9557 0.3309 0.4608
C -0.2181 1.2419 -0.8837
H -1.8116 1.2469 0.5899

Frequencies (harmonic, cm-1): 32, 55, 130, 158, 177, 210, 232, 331, 344, 508, 543, 602, 637, 720, 750, 805, 852, 926, 943, 973, 976, 987, 1003, 1058, 1076, 1089, 1174, 1193, 1219, 1273, 1287, 1309, 1320, 1340, 1351, 1361, 1374, 1475, 1490, 1491, 1497, 1511, 2289, 3041, 3045, 3061, 3077, 3083, 3087, 3112, 3124, 3133, 3138, 3147
Zero-point energy: 443 kJ/mol
Entropy at 298.15 K (vibrations below 60 cm^-1 counted as 60): 408.3 J/(mol K)
Rotational constants (GHz): 3.743, 0.741, 0.698

**CS(=O)(=O)c1cc(C=O)c(CCO)c(Cl)c1S(N)(=O)=O, C10H12ClNO6S2**

32
CS(=O)(=O)c1cc(C=O)c(CCO)c(Cl)c1S(N)(=O)=O
C -1.8319 0.5896 -2.5289
C 3.2498 -2.1000 -1.2606
H -2.2598 2.7863 -1.0750
C -2.0189 2.4192 -0.0814
S 2.1822 -0.1046 1.9761
H 3.0720 -1.6057 -2.2118
O 3.2964 -0.5796 1.2232
O -3.9265 0.8771 -0.0013
O 0.9200 -3.1387 -1.4962
C 0.8575 0.0304 0.7641
C -3.3124 1.9874 0.6169
H 3.8651 -1.5082 -0.5968
C -0.0661 -0.5880 -1.3751
H -0.0897 -1.2685 -2.2151
H 1.7516 -2.1697 2.6724
O -2.8282 1.2650 -2.6544
C -0.1258 1.0277 0.8523
C -1.0290 1.2963 -0.1944
H 3.6729 -3.0890 -1.4274
C 0.8335 -0.8302 -0.3518
S 1.6817 -2.4140 -0.5220
H -1.5798 3.2372 0.4872
H 1.8074 -1.0128 3.9516
H -3.9869 2.8476 0.6477
H -3.1034 1.6864 1.6412
C -0.9654 0.4734 -1.3251
N 1.5938 -1.2204 2.9882
O 1.8457 -2.9833 0.7844
H -1.4876 -0.0416 -3.3657
H -4.0200 1.0798 -0.9365
O 2.3201 1.0987 2.7179
Cl -0.3182 1.9523 2.2964

Frequencies (harmonic, cm-1): 31, 44, 63, 82, 109, 118, 131, 146, 164, 173, 180, 195, 200, 208, 237, 252, 262, 277, 296, 304, 324, 358, 377, 407, 410, 435, 454, 481, 490, 519, 531, 540, 563, 569, 583, 634, 649, 717, 752, 762, 785, 842, 884, 910, 927, 944, 987, 989, 1003, 1021, 1054, 1102, 1107, 1155, 1174, 1180, 1216, 1222, 1243, 1268, 1299, 1351, 1355, 1366, 1375, 1397, 1418, 1433, 1442, 1451, 1459, 1474, 1492, 1522, 1559, 1581, 1613, 1754, 2951, 3023, 3067, 3083, 3111, 3143, 3162, 3198, 3224, 3508, 3654, 3807
Zero-point energy: 600 kJ/mol
Entropy at 298.15 K (vibrations below 60 cm^-1 counted as 60): 608.1 J/(mol K)
Rotational constants (GHz): 0.385, 0.229, 0.161

**COC(=O)c1snnc1[C@@H](OC)[C@@H]1CCS[C@@H](NN)C[C@H]1C, C13H22N4O3S2**

44
COC(=O)c1snnc1[C@@H](OC)[C@@H]1CCS[C@@H](NN)C[C@H]1C
H -2.1081 -1.0415 -2.3551
C 1.7594 -1.1033 -0.8637
C 1.1405 0.5132 0.9505
N -0.8103 -1.6788 -4.5943
C 0.5654 0.6740 2.3370
N 0.6557 0.1909 4.5152
S -0.6889 1.1769 4.4357
H 0.2437 -2.5442 -3.1681
C -0.9361 -2.0975 -0.8779
H 1.5984 -2.1157 -1.2340
H 1.9237 -0.4482 -2.9121
H 3.8641 2.3020 1.1282
N -0.7083 -2.2224 -3.2868
C -0.5319 1.3922 2.7606
H 2.5003 2.4340 2.2544
H -0.6609 -1.6188 2.5264
H -0.4444 -3.0861 1.5851
C -1.0651 -1.3304 -2.2054
C -0.9420 -2.1143 1.5988
H 0.6244 1.2012 0.2780
N 1.2000 0.0201 3.3591
H -1.1307 -0.3754 0.3584
C 0.9649 -0.9189 0.4324
O -2.3918 2.8411 2.6261
H 1.9531 0.8594 -1.7420
C -1.5149 2.2415 2.0544
S -0.2562 0.3178 -2.2478
H -1.9904 2.9172 -1.0418
H 2.2673 2.8149 0.5317
C -0.5458 -1.2995 0.3665
C -2.2635 3.0526 -0.0019
O 2.5249 0.8032 0.9627
H -1.7652 -1.8075 -4.9007
H -2.0183 -2.2881 1.6199
C 2.7928 2.1622 1.2367
H -0.2377 -2.9250 -1.0185
H -3.2750 2.7029 0.1852
H 1.4359 -1.5743 1.1712
H -0.6260 -0.6775 -4.5600
H 2.8199 -1.0344 -0.6224
H -1.9031 -2.5693 -0.6947
C 1.4860 -0.0975 -1.9774
H -2.1820 4.0947 0.2947
O -1.3236 2.2563 0.7356

Frequencies (harmonic, cm-1): 24, 34, 35, 46, 60, 70, 90, 108, 117, 136, 156, 160, 162, 173, 185, 197, 236, 238, 249, 261, 276, 295, 318, 335, 337, 353, 356, 374, 394, 433, 460, 484, 492, 530, 554, 596, 601, 635, 643, 694, 728, 767, 785, 792, 814, 819, 854, 870, 905, 920, 945, 965, 968, 982, 996, 1044, 1053, 1067, 1088, 1107, 1113, 1123, 1148, 1164, 1182, 1186, 1186, 1188, 1191, 1221, 1225, 1239, 1250, 1255, 1279, 1299, 1302, 1315, 1322, 1332, 1344, 1351, 1369, 1375, 1389, 1398, 1402, 1410, 1418, 1476, 1478, 1481, 1485, 1499, 1500, 1502, 1503, 1505, 1506, 1515, 1520, 1548, 1679, 1770, 2995, 3027, 3030, 3035, 3038, 3043, 3048, 3056, 3063, 3067, 3075, 3081, 3092, 3101, 3106, 3125, 3143, 3153, 3185, 3410, 3519, 3556
Zero-point energy: 953 kJ/mol
Entropy at 298.15 K (vibrations below 60 cm^-1 counted as 60): 670.5 J/(mol K)
Rotational constants (GHz): 0.393, 0.168, 0.156